**Proton affinities of O=NOCS (calculated, isolated molecules, 298.15 K, from a machine-learned potential, ±1.7 kJ/mol)**

ion formed: atom | proton affinity (kJ/mol)
O=NOC[SH2+]: S | 768.0